Computed reaction thermochemistry (gas phase, 298.15 K, ±1 kcal/mol):

reaction	heat of reaction (kcal/mol)
COC(=O)c1ccc2ccc(S(C)(=O)=O)cc2n1 + ClCl = COC(=O)c1ccc2ccc(S(C)(=O)=O)c(Cl)c2n1 + Cl	-23.6
COC(=O)c1ccc2ccc(S(C)(=O)=O)cc2n1 + ClCl = CS(=O)(=O)c1ccc2ccc(C(=O)OCCl)nc2c1 + Cl	-27.8
COC(=O)c1ccc2ccc(S(C)(=O)=O)cc2n1 + ClCl = COC(=O)c1ccc2ccc(S(=O)(=O)CCl)cc2n1 + Cl	-23.1
COC(=O)c1ccc2ccc(S(C)(=O)=O)cc2n1 + C = COC=O + Cc1ccc2ccc(S(C)(=O)=O)cc2n1	4.6
COC(=O)c1ccc2ccc(S(C)(=O)=O)cc2n1 + O[N+](=O)[O-] = COC(=O)c1ccc2cc([N+](=O)[O-])c(S(C)(=O)=O)cc2n1 + O	-22.2
COC(=O)c1ccc2ccc(S(C)(=O)=O)cc2n1 + O[N+](=O)[O-] = COC(=O)c1cc([N+](=O)[O-])c2ccc(S(C)(=O)=O)cc2n1 + O	-23.3
COC(=O)c1ccc2ccc(S(C)(=O)=O)cc2n1 + O = CO + CS(=O)(=O)c1ccc2ccc(C(=O)O)nc2c1	2.2
COC(=O)c1ccc2ccc(S(C)(=O)=O)cc2n1 + ClCl = COC(=O)c1ccc2c(Cl)cc(S(C)(=O)=O)cc2n1 + Cl	-28.1
COC(=O)c1ccc2ccc(S(C)(=O)=O)nc2c1 + O = CO + CS(=O)(=O)c1ccc2ccc(C(=O)O)cc2n1	5.2
COC(=O)c1ccc2ccc(S(C)(=O)=O)nc2c1 + C = COC=O + Cc1ccc2ccc(S(C)(=O)=O)nc2c1	8.5
COC(=O)c1ccc2ccc(S(C)(=O)=O)nc2c1 + O[N+](=O)[O-] = COC(=O)c1ccc2ccc(S(C)(=O)=O)nc2c1[N+](=O)[O-] + O	-20.8
COC(=O)c1ccc2ccc(S(C)(=O)=O)nc2c1 + ClCl = CS(=O)(=O)c1ccc2ccc(C(=O)OCCl)cc2n1 + Cl	-27.3
COC(=O)c1ccc2ccc(S(C)(=O)=O)nc2c1 + ClCl = COC(=O)c1ccc2cc(Cl)c(S(C)(=O)=O)nc2c1 + Cl	-24.3
COC(=O)c1ccc2ccc(S(C)(=O)=O)nc2c1 + ClCl = COC(=O)c1ccc2ccc(S(C)(=O)=O)nc2c1Cl + Cl	-22.0
COC(=O)c1ccc2ccc(S(C)(=O)=O)nc2c1 + ClCl = COC(=O)c1ccc2ccc(S(=O)(=O)CCl)nc2c1 + Cl	-23.1
COC(=O)c1ccc2ccc(S(C)(=O)=O)nc2c1 + O[N+](=O)[O-] = COC(=O)c1cc([N+](=O)[O-])c2ccc(S(C)(=O)=O)nc2c1 + O	-24.3
COC(=O)c1ccc2ccc(S)cc2n1 + O[N+](=O)[O-] = COC(=O)c1ccc2cc([N+](=O)[O-])c(S)cc2n1 + O	-25.2
COC(=O)c1ccc2ccc(S)cc2n1 + ClCl = COC(=O)c1nc2cc(S)ccc2cc1Cl + Cl	-23.7
COC(=O)c1ccc2ccc(S)cc2n1 + C = COC=O + Cc1ccc2ccc(S)cc2n1	5.2
COC(=O)c1ccc2ccc(S)cc2n1 + O = CO + O=C(O)c1ccc2ccc(S)cc2n1	1.6
COC(=O)c1ccc2ccc(S)cc2n1 + ClCl = O=C(OCCl)c1ccc2ccc(S)cc2n1 + Cl	-28.0
COC(=O)c1ccc2ccc(S)cc2n1 + ClCl = COC(=O)c1ccc2c(Cl)cc(S)cc2n1 + Cl	-28.6
COC(=O)c1ccc2ccc(S)cc2n1 + O[N+](=O)[O-] = COC(=O)c1nc2cc(S)ccc2cc1[N+](=O)[O-] + O	-22.9